**Effects of one substituent, calculated (gas phase, 298.15 K, ±0.5 kcal/mol)**

**Bond dissociation enthalpy**

substituent,molecule,product,bond dissociation enthalpy (kcal/mol)
H,Clc1ccccc1,Clc1c[c]ccc1 + [H],112.9
hydroxymethyl,OCc1ccccc1Cl,OCc1cc[c]cc1Cl + [H],112.9
formyl,O=Cc1ccccc1Cl,O=Cc1cc[c]cc1Cl + [H],113.0
carboxy,O=C(O)c1ccccc1Cl,O=C(O)c1cc[c]cc1Cl + [H],113.1
methoxycarbonyl,COC(=O)c1ccccc1Cl,COC(=O)c1cc[c]cc1Cl + [H],113.1
methylthio,CSc1ccccc1Cl,CSc1cc[c]cc1Cl + [H],113.1
cyclopropyl,Clc1ccccc1C1CC1,Clc1c[c]ccc1C1CC1 + [H],113.1
phenyl,Clc1ccccc1-c1ccccc1,Clc1c[c]ccc1-c1ccccc1 + [H],113.1
isopropyl,CC(C)c1ccccc1Cl,CC(C)c1cc[c]cc1Cl + [H],113.1
ethyl,CCc1ccccc1Cl,CCc1cc[c]cc1Cl + [H],113.1
benzyl,Clc1ccccc1Cc1ccccc1,Clc1c[c]ccc1Cc1ccccc1 + [H],113.1
acetyl,CC(=O)c1ccccc1Cl,CC(=O)c1cc[c]cc1Cl + [H],113.1
methyl,Cc1ccccc1Cl,Cc1cc[c]cc1Cl + [H],113.1
aminomethyl,NCc1ccccc1Cl,NCc1cc[c]cc1Cl + [H],113.1
ethynyl,C#Cc1ccccc1Cl,C#Cc1cc[c]cc1Cl + [H],113.2
carbamoyl,NC(=O)c1ccccc1Cl,NC(=O)c1cc[c]cc1Cl + [H],113.2
methylsulfonyl,CS(=O)(=O)c1ccccc1Cl,CS(=O)(=O)c1cc[c]cc1Cl + [H],113.3
tert-butyl,CC(C)(C)c1ccccc1Cl,CC(C)(C)c1cc[c]cc1Cl + [H],113.3
trifluoromethyl,FC(F)(F)c1ccccc1Cl,FC(F)(F)c1cc[c]cc1Cl + [H],113.3
cyano,N#Cc1ccccc1Cl,N#Cc1cc[c]cc1Cl + [H],113.3
dimethylamino,CN(C)c1ccccc1Cl,CN(C)c1cc[c]cc1Cl + [H],113.5
bromo,Clc1ccccc1Br,Clc1c[c]ccc1Br + [H],113.5
acetoxy,CC(=O)Oc1ccccc1Cl,CC(=O)Oc1cc[c]cc1Cl + [H],113.5
chloro,Clc1ccccc1Cl,Clc1c[c]ccc1Cl + [H],113.5
mercapto,Sc1ccccc1Cl,Sc1cc[c]cc1Cl + [H],113.6
nitro,O=[N+]([O-])c1ccccc1Cl,O=[N+]([O-])c1cc[c]cc1Cl + [H],113.6
acetamido,CC(=O)Nc1ccccc1Cl,CC(=O)Nc1cc[c]cc1Cl + [H],113.6
fluoro,Fc1ccccc1Cl,Fc1cc[c]cc1Cl + [H],113.8
methoxy,COc1ccccc1Cl,COc1cc[c]cc1Cl + [H],113.8
amino,Nc1ccccc1Cl,Nc1cc[c]cc1Cl + [H],113.8
hydroxy,Oc1ccccc1Cl,Oc1cc[c]cc1Cl + [H],113.9

**Oxidation of the sulfur atom with hydrogen peroxide with OO**

substituent,molecule,product,reaction enthalpy (kcal/mol)
carboxy,NCSC(=O)CC(=O)O,NCS(=O)C(=O)CC(=O)O + O,-43.1
4-pyridyl,NCSC(=O)Cc1ccncc1,NCS(=O)C(=O)Cc1ccncc1 + O,-42.5
4-methoxyphenyl,COc1ccc(CC(=O)SCN)cc1,COc1ccc(CC(=O)S(=O)CN)cc1 + O,-42.0
propynyl,CC#CCC(=O)SCN,CC#CCC(=O)S(=O)CN + O,-41.9
ethyl,CCCC(=O)SCN,CCCC(=O)S(=O)CN + O,-41.6
bromo,NCSC(=O)CBr,NCS(=O)C(=O)CBr + O,-40.5